Computed isomers of C8H14OS (gas phase, 298.15 K, ±0.02 eV):

| isomer | ΔH relative to the lowest isomer listed (eV) |
| --- | --- |
| C=C[C@H](S)C[C@@H](C=C)OC | 0.000 |
| C=CCC[C@H](C=C)[S@](C)=O | 0.162 |